Binding of pairs of molecules (computed, gas phase, best geometry found, against the relaxed molecules far apart, ±0.4 kJ/mol)

pair: interaction energy (kJ/mol)
- C=CCC(C)=O with furan, c1ccoc1: -19
- NCCN=O with pyridine, c1ccncc1: -18
- formaldehyde, C=O with dimethyl ether, COC: -18